Computed bond dissociation enthalpy by substituent (gas phase, 298.15 K, from a machine-learned potential, ±0.03 eV):

{"substituent": "ethyl", "molecule": "CCc1cccc(C(=O)NCCl)c1", "product": "CCc1cccc([C]=O)c1 + [NH]CCl", "bond_dissociation_enthalpy_ev": 4.136}
{"substituent": "isopropyl", "molecule": "CC(C)c1cccc(C(=O)NCCl)c1", "product": "CC(C)c1cccc([C]=O)c1 + [NH]CCl", "bond_dissociation_enthalpy_ev": 4.138}
{"substituent": "cyclopropyl", "molecule": "O=C(NCCl)c1cccc(C2CC2)c1", "product": "O=[C]c1cccc(C2CC2)c1 + [NH]CCl", "bond_dissociation_enthalpy_ev": 4.140}
{"substituent": "methylthio", "molecule": "CSc1cccc(C(=O)NCCl)c1", "product": "CSc1cccc([C]=O)c1 + [NH]CCl", "bond_dissociation_enthalpy_ev": 4.145}
{"substituent": "hydroxymethyl", "molecule": "O=C(NCCl)c1cccc(CO)c1", "product": "O=[C]c1cccc(CO)c1 + [NH]CCl", "bond_dissociation_enthalpy_ev": 4.145}
{"substituent": "chloro", "molecule": "O=C(NCCl)c1cccc(Cl)c1", "product": "O=[C]c1cccc(Cl)c1 + [NH]CCl", "bond_dissociation_enthalpy_ev": 4.145}
{"substituent": "mercapto", "molecule": "O=C(NCCl)c1cccc(S)c1", "product": "O=[C]c1cccc(S)c1 + [NH]CCl", "bond_dissociation_enthalpy_ev": 4.146}
{"substituent": "methoxy", "molecule": "COc1cccc(C(=O)NCCl)c1", "product": "COc1cccc([C]=O)c1 + [NH]CCl", "bond_dissociation_enthalpy_ev": 4.146}
{"substituent": "fluoro", "molecule": "O=C(NCCl)c1cccc(F)c1", "product": "O=[C]c1cccc(F)c1 + [NH]CCl", "bond_dissociation_enthalpy_ev": 4.146}
{"substituent": "ethynyl", "molecule": "C#Cc1cccc(C(=O)NCCl)c1", "product": "C#Cc1cccc([C]=O)c1 + [NH]CCl", "bond_dissociation_enthalpy_ev": 4.148}
{"substituent": "dimethylamino", "molecule": "CN(C)c1cccc(C(=O)NCCl)c1", "product": "CN(C)c1cccc([C]=O)c1 + [NH]CCl", "bond_dissociation_enthalpy_ev": 4.148}
{"substituent": "phenyl", "molecule": "O=C(NCCl)c1cccc(-c2ccccc2)c1", "product": "O=[C]c1cccc(-c2ccccc2)c1 + [NH]CCl", "bond_dissociation_enthalpy_ev": 4.149}
{"substituent": "aminomethyl", "molecule": "NCc1cccc(C(=O)NCCl)c1", "product": "NCc1cccc([C]=O)c1 + [NH]CCl", "bond_dissociation_enthalpy_ev": 4.151}
{"substituent": "hydroxy", "molecule": "O=C(NCCl)c1cccc(O)c1", "product": "O=[C]c1cccc(O)c1 + [NH]CCl", "bond_dissociation_enthalpy_ev": 4.152}
{"substituent": "trifluoromethyl", "molecule": "O=C(NCCl)c1cccc(C(F)(F)F)c1", "product": "O=[C]c1cccc(C(F)(F)F)c1 + [NH]CCl", "bond_dissociation_enthalpy_ev": 4.156}
{"substituent": "benzyl", "molecule": "O=C(NCCl)c1cccc(Cc2ccccc2)c1", "product": "O=[C]c1cccc(Cc2ccccc2)c1 + [NH]CCl", "bond_dissociation_enthalpy_ev": 4.161}
{"substituent": "acetamido", "molecule": "CC(=O)Nc1cccc(C(=O)NCCl)c1", "product": "CC(=O)Nc1cccc([C]=O)c1 + [NH]CCl", "bond_dissociation_enthalpy_ev": 4.173}
{"substituent": "acetoxy", "molecule": "CC(=O)Oc1cccc(C(=O)NCCl)c1", "product": "CC(=O)Oc1cccc([C]=O)c1 + [NH]CCl", "bond_dissociation_enthalpy_ev": 4.173}
{"substituent": "carbamoyl", "molecule": "NC(=O)c1cccc(C(=O)NCCl)c1", "product": "NC(=O)c1cccc([C]=O)c1 + [NH]CCl", "bond_dissociation_enthalpy_ev": 4.173}
{"substituent": "nitro", "molecule": "O=C(NCCl)c1cccc([N+](=O)[O-])c1", "product": "O=[C]c1cccc([N+](=O)[O-])c1 + [NH]CCl", "bond_dissociation_enthalpy_ev": 4.176}

{"substituent": "isopropyl", "molecule": "C=Cc1cccc(C(=O)OCC(C)C)c1", "product": "C=Cc1[c]c(C(=O)OCC(C)C)ccc1 + [H]", "bond_dissociation_enthalpy_ev": 4.899}
{"substituent": "ethyl", "molecule": "C=Cc1cccc(C(=O)OCCC)c1", "product": "C=Cc1[c]c(C(=O)OCCC)ccc1 + [H]", "bond_dissociation_enthalpy_ev": 4.901}
{"substituent": "cyclopropyl", "molecule": "C=Cc1cccc(C(=O)OCC2CC2)c1", "product": "C=Cc1[c]c(C(=O)OCC2CC2)ccc1 + [H]", "bond_dissociation_enthalpy_ev": 4.903}
{"substituent": "methyl", "molecule": "C=Cc1cccc(C(=O)OCC)c1", "product": "C=Cc1[c]c(C(=O)OCC)ccc1 + [H]", "bond_dissociation_enthalpy_ev": 4.905}
{"substituent": "acetyl", "molecule": "C=Cc1cccc(C(=O)OCC(C)=O)c1", "product": "C=Cc1[c]c(C(=O)OCC(C)=O)ccc1 + [H]", "bond_dissociation_enthalpy_ev": 4.905}
{"substituent": "vinyl", "molecule": "C=CCOC(=O)c1cccc(C=C)c1", "product": "C=CCOC(=O)c1[c]c(C=C)ccc1 + [H]", "bond_dissociation_enthalpy_ev": 4.907}
{"substituent": "bromo", "molecule": "C=Cc1cccc(C(=O)OCBr)c1", "product": "C=Cc1[c]c(C(=O)OCBr)ccc1 + [H]", "bond_dissociation_enthalpy_ev": 4.908}
{"substituent": "carboxy", "molecule": "C=Cc1cccc(C(=O)OCC(=O)O)c1", "product": "C=Cc1[c]c(C(=O)OCC(=O)O)ccc1 + [H]", "bond_dissociation_enthalpy_ev": 4.909}
{"substituent": "formyl", "molecule": "C=Cc1cccc(C(=O)OCC=O)c1", "product": "C=Cc1[c]c(C(=O)OCC=O)ccc1 + [H]", "bond_dissociation_enthalpy_ev": 4.909}
{"substituent": "hydroxymethyl", "molecule": "C=Cc1cccc(C(=O)OCCO)c1", "product": "C=Cc1[c]c(C(=O)OCCO)ccc1 + [H]", "bond_dissociation_enthalpy_ev": 4.909}
{"substituent": "methoxy", "molecule": "C=Cc1cccc(C(=O)OCOC)c1", "product": "C=Cc1[c]c(C(=O)OCOC)ccc1 + [H]", "bond_dissociation_enthalpy_ev": 4.910}
{"substituent": "nitro", "molecule": "C=Cc1cccc(C(=O)OC[N+](=O)[O-])c1", "product": "C=Cc1[c]c(C(=O)OC[N+](=O)[O-])ccc1 + [H]", "bond_dissociation_enthalpy_ev": 4.911}
{"substituent": "ethynyl", "molecule": "C#CCOC(=O)c1cccc(C=C)c1", "product": "C#CCOC(=O)c1[c]c(C=C)ccc1 + [H]", "bond_dissociation_enthalpy_ev": 4.913}
{"substituent": "hydroxy", "molecule": "C=Cc1cccc(C(=O)OCO)c1", "product": "C=Cc1[c]c(C(=O)OCO)ccc1 + [H]", "bond_dissociation_enthalpy_ev": 4.913}
{"substituent": "trifluoromethyl", "molecule": "C=Cc1cccc(C(=O)OCC(F)(F)F)c1", "product": "C=Cc1[c]c(C(=O)OCC(F)(F)F)ccc1 + [H]", "bond_dissociation_enthalpy_ev": 4.915}
{"substituent": "methylsulfonyl", "molecule": "C=Cc1cccc(C(=O)OCS(C)(=O)=O)c1", "product": "C=Cc1[c]c(C(=O)OCS(C)(=O)=O)ccc1 + [H]", "bond_dissociation_enthalpy_ev": 4.922}
{"substituent": "H", "molecule": "C=Cc1cccc(C(=O)OC)c1", "product": "C=Cc1[c]c(C(=O)OC)ccc1 + [H]", "bond_dissociation_enthalpy_ev": 4.944}
{"substituent": "methoxycarbonyl", "molecule": "C=Cc1cccc(C(=O)OCC(=O)OC)c1", "product": "C=Cc1[c]c(C(=O)OCC(=O)OC)ccc1 + [H]", "bond_dissociation_enthalpy_ev": 4.947}
{"substituent": "aminomethyl", "molecule": "C=Cc1cccc(C(=O)OCCN)c1", "product": "C=Cc1[c]c(C(=O)OCCN)ccc1 + [H]", "bond_dissociation_enthalpy_ev": 4.955}
{"substituent": "acetoxy", "molecule": "C=Cc1cccc(C(=O)OCOC(C)=O)c1", "product": "C=Cc1[c]c(C(=O)OCOC(C)=O)ccc1 + [H]", "bond_dissociation_enthalpy_ev": 4.955}